## Geometry, calculated (isolated molecules, Å, at the energy minimum)

17
C5H9BO2
C -2.751 1.787 0.567
C 1.771 -2.803 0.292
H 1.290 1.188 0.427
O 2.993 -0.761 -0.054
H -3.316 0.936 0.210
H -0.443 1.787 -1.689
C -0.775 1.164 -0.847
B 0.525 0.554 -0.227
C -1.515 2.027 0.131
H -3.228 2.437 1.285
H 1.091 -2.883 1.139
C 1.960 -1.360 -0.054
H -0.980 2.888 0.517
H -1.427 0.391 -1.256
O 0.766 -0.782 -0.428
H 1.309 -3.318 -0.547
H 2.728 -3.251 0.534
SMILES: C=CCBOC(C)=O